# Calculated electron affinities of radicals (isolated molecules, 298.15 K, from a machine-learned potential, ±0.5 kcal/mol)

| radical | anion | electron affinity (kcal/mol) |
| --- | --- | --- |
| COCC=C[CH]C(N)=O | COCC=C[CH-]C(N)=O | 41.4 |
| COCC=CCC([NH])=O | COCC=CCC([NH-])=O | 70.5 |
| N#C[C]1CCCC(C#N)N1 | N#C[C-]1CCCC(C#N)N1 | 34.4 |
| N#CC1CCCC(C#N)[N]1 | N#CC1CCCC(C#N)[N-]1 | 52.9 |
| CC(C)[CH]C(=O)CS(C)(=O)=O | CC(C)[CH-]C(=O)CS(C)(=O)=O | 56.6 |
| CC(C)CC(=O)[CH]S(C)(=O)=O | CC(C)CC(=O)[CH-]S(C)(=O)=O | 73.5 |
| [CH2]S(=O)(=O)CC(=O)CC(C)C | [CH2-]S(=O)(=O)CC(=O)CC(C)C | 58.5 |
| FC(F)(F)C1=CC(C2CC2)=N[N]1 | FC(F)(F)c1cc(C2CC2)n[n-]1 | 77.2 |
| [O]CCSSCc1ccccc1 | [O-]CCSSCc1ccccc1 | 59.7 |
| [O]CC1CCC(c2ccccc2)C1 | [O-]CC1CCC(c2ccccc2)C1 | 51.6 |
| [C]#CCN=CCC(=O)O | [C-]#CCN=CCC(=O)O | 88.6 |
| C#CCN=C[CH]C(=O)O | C#CCN=C[CH-]C(=O)O | 62.7 |
| C#CCN=CCC([O])=O | C#CCN=CCC(=O)[O-] | 87.0 |
| CN(C)C1CCCCC1C[O] | CN(C)C1CCCCC1C[O-] | 42.8 |
| [O]C(=O)C1CCC(Cl)CC1 | O=C([O-])C1CCC(Cl)CC1 | 83.8 |
| O=C(O)[C]1CCC(Cl)CC1 | O=C(O)[C-]1CCC(Cl)CC1 | 42.7 |